Conformers of O=C(C[SiH3])C(=O)CCCl, calculated (isolated molecules, atoms numbered as in the SMILES, hydrogens last, from a machine-learned potential, ±0.1 kcal/mol)

conformer,shape,energy above the lowest (kcal/mol)
1,O1-C2-C3-Si4 -96°; O1-C2-C5-O6 -161°; C2-C5-C7-C8 54°; C5-C7-C8-Cl9 51°,0.00
2,O1-C2-C3-Si4 -91°; O1-C2-C5-O6 180°; C2-C5-C7-C8 179°; C5-C7-C8-Cl9 180°,0.13
3,O1-C2-C3-Si4 -94°; O1-C2-C5-O6 -170°; C2-C5-C7-C8 162°; C5-C7-C8-Cl9 -71°,0.18
4,O1-C2-C3-Si4 -89°; O1-C2-C5-O6 174°; C2-C5-C7-C8 -167°; C5-C7-C8-Cl9 73°,0.25

18
O=C(C[SiH3])C(=O)CCCl conformer 1, 0.00 kcal/mol
O 1.1153 0.4984 -1.4399
C 0.4076 0.8504 -0.5186
C 0.8558 1.6997 0.6155
Si 1.3557 0.6796 2.1277
C -1.0665 0.4101 -0.5142
O -1.8666 1.0066 0.1673
C -1.4533 -0.7273 -1.4298
C -0.6037 -1.9707 -1.2400
Cl -0.5408 -2.4282 0.4902
H 1.7221 2.2791 0.2997
H 0.0458 2.3579 0.9295
H 2.4016 -0.2840 1.7425
H 1.8850 1.6164 3.1352
H 0.1877 -0.0323 2.6708
H -1.3329 -0.3932 -2.4632
H -2.5038 -0.9390 -1.2443
H -1.0285 -2.8152 -1.7725
H 0.4197 -1.8084 -1.5557

18
O=C(C[SiH3])C(=O)CCCl conformer 2, 0.13 kcal/mol
O -0.8386 0.5295 -1.8268
C -0.5214 -0.2927 -0.9949
C -1.2107 -1.5949 -0.7838
Si -2.5792 -1.4431 0.5098
C 0.6523 0.0273 -0.0497
O 0.9896 -0.7763 0.7906
C 1.3182 1.3610 -0.2461
C 2.4310 1.5703 0.7544
Cl 3.2073 3.1542 0.4881
H -1.6642 -1.9095 -1.7222
H -0.5063 -2.3440 -0.4250
H -3.6467 -0.5748 -0.0161
H -3.1110 -2.7885 0.7864
H -2.0309 -0.8546 1.7446
H 0.5618 2.1438 -0.1710
H 1.6881 1.4162 -1.2714
H 2.0578 1.5620 1.7730
H 3.2028 0.8140 0.6601

18
O=C(C[SiH3])C(=O)CCCl conformer 3, 0.18 kcal/mol
O -0.4438 0.7803 -1.9619
C 0.0790 0.8819 -0.8727
C 1.4043 1.5075 -0.6195
Si 2.7721 0.2026 -0.6016
C -0.6519 0.3062 0.3537
O -0.2435 0.5416 1.4669
C -1.8976 -0.4984 0.0763
C -2.2874 -1.3624 1.2515
Cl -1.1367 -2.7166 1.4399
H 1.4101 1.9903 0.3570
H 1.6187 2.2257 -1.4088
H 2.9363 -0.3452 -1.9595
H 4.0248 0.8435 -0.1653
H 2.4063 -0.8817 0.3267
H -2.6986 0.2153 -0.1406
H -1.7617 -1.0848 -0.8301
H -3.2677 -1.8038 1.1078
H -2.2625 -0.8019 2.1803

18
O=C(C[SiH3])C(=O)CCCl conformer 4, 0.25 kcal/mol
O 0.6790 1.7393 -0.8510
C 0.1770 1.0815 0.0351
C 0.1487 1.4778 1.4697
Si 1.6792 0.8500 2.3814
C -0.4277 -0.2899 -0.3141
O -0.8390 -1.0104 0.5648
C -0.4138 -0.6704 -1.7729
C -1.2908 -1.8639 -2.0648
Cl -3.0165 -1.4096 -1.9790
H 0.1393 2.5649 1.5331
H -0.7241 1.0543 1.9644
H 2.8714 1.5342 1.8510
H 1.5258 1.1460 3.8162
H 1.8180 -0.6029 2.1798
H 0.6249 -0.8960 -2.0339
H -0.6922 0.1919 -2.3765
H -1.1181 -2.2424 -3.0666
H -1.1411 -2.6546 -1.3367